Relaxed molecules: calculated positions (Å); atoms in the order of the SMILES, hydrogens last

C=C(C)c1nccc(S(C)(=O)=O)n1

Bonds of each atom but hydrogen, with their lengths:
C1: C2 1.338, H14 1.080, H15 1.078
C2: C1 1.338, C3 1.498, C4 1.479
C3: C2 1.498, H16 1.087, H17 1.090, H18 1.090
C4: C2 1.479, N5 1.344, N13 1.339
N5: C4 1.344, C6 1.325
C6: N5 1.325, C7 1.392, H19 1.084
C7: C6 1.392, C8 1.380, H20 1.079
C8: C7 1.380, S9 1.788, N13 1.329
S9: C8 1.788, C10 1.760, O11 1.433, O12 1.431
C10: S9 1.760, H21 1.086, H22 1.085, H23 1.088
O11: S9 1.433
O12: S9 1.431
N13: C4 1.339, C8 1.329

Double bonds: C1=C2, S9=O11, S9=O12
Aromatic bonds: C4:N5, C4:N13, N5:C6, C6:C7, C7:C8, C8:N13

Positions:
C1 -2.222 -1.680 -2.097
C2 -1.482 -1.415 -1.014
C3 -1.598 -2.192 0.262
C4 -0.496 -0.313 -1.045
N5 -0.354 0.391 -2.181
C6 0.529 1.379 -2.175
C7 1.293 1.703 -1.057
C8 1.077 0.900 0.044
S9 2.051 1.140 1.524
C10 0.855 1.002 2.808
O11 2.543 2.485 1.478
O12 2.963 0.042 1.629
N13 0.199 -0.097 0.079
H14 -2.943 -2.484 -2.083
H15 -2.112 -1.098 -2.998
H16 -2.333 -2.985 0.152
H17 -0.639 -2.629 0.539
H18 -1.896 -1.545 1.087
H19 0.631 1.939 -3.097
H20 2.001 2.517 -1.035
H21 0.116 1.789 2.689
H22 0.405 0.016 2.759
H23 1.411 1.136 3.734

COC(=O)C/C(O)=C\c1ccc(C)cc1

Bonds of each atom but hydrogen, with their lengths:
C1: O2 1.437, H16 1.087, H17 1.083, H18 1.086
O2: C1 1.437, C3 1.332
C3: O2 1.332, O4 1.211, C5 1.507
O4: C3 1.211
C5: C3 1.507, C6 1.504, H19 1.083, H20 1.093
C6: C5 1.504, O7 1.363, C8 1.339
O7: C6 1.363, H21 0.968
C8: C6 1.339, C9 1.470, H22 1.083
C9: C8 1.470, C10 1.401, C15 1.397
C10: C9 1.401, C11 1.386, H23 1.083
C11: C10 1.386, C12 1.396, H24 1.083
C12: C11 1.396, C13 1.503, C14 1.392
C13: C12 1.503, H25 1.089, H26 1.088, H27 1.090
C14: C12 1.392, C15 1.392, H28 1.083
C15: C9 1.397, C14 1.392, H29 1.082

Double bonds: C3=O4, C6=C8
Aromatic bonds: C9:C10, C9:C15, C10:C11, C11:C12, C12:C14, C14:C15

C6=C8 E: O7 and C9 on opposite sides

Positions:
C1 1.998 -3.795 -1.346
O2 1.816 -2.427 -0.947
C3 1.811 -1.552 -1.951
O4 1.939 -1.864 -3.114
C5 1.619 -0.130 -1.491
C6 0.470 0.510 -2.220
O7 0.610 0.563 -3.575
C8 -0.590 1.093 -1.645
C9 -0.886 1.149 -0.206
C10 -1.327 2.352 0.361
C11 -1.626 2.441 1.711
C12 -1.506 1.333 2.552
C13 -1.833 1.439 4.015
C14 -1.089 0.131 1.988
C15 -0.793 0.035 0.631
H16 2.959 -3.914 -1.839
H17 1.962 -4.369 -0.428
H18 1.205 -4.095 -2.024
H19 1.488 -0.083 -0.417
H20 2.528 0.411 -1.765
H21 1.174 -0.177 -3.843
H22 -1.272 1.604 -2.313
H23 -1.426 3.226 -0.270
H24 -1.957 3.387 2.122
H25 -2.871 1.735 4.163
H26 -1.677 0.488 4.520
H27 -1.207 2.187 4.501
H28 -1.009 -0.751 2.611
H29 -0.510 -0.924 0.217

FC(F)/C=C/Cc1ccco1

Bonds of each atom but hydrogen, with their lengths:
F1: C2 1.363
C2: F1 1.363, F3 1.363, C4 1.482, H12 1.090
F3: C2 1.363
C4: C2 1.482, C5 1.331, H13 1.083
C5: C4 1.331, C6 1.504, H14 1.085
C6: C5 1.504, C7 1.484, H15 1.092, H16 1.091
C7: C6 1.484, C8 1.355, O11 1.363
C8: C7 1.355, C9 1.433, H17 1.076
C9: C8 1.433, C10 1.353, H18 1.075
C10: C9 1.353, O11 1.362, H19 1.075
O11: C7 1.363, C10 1.362

Double bond: C4=C5
Aromatic bonds: C7:C8, C7:O11, C8:C9, C9:C10, C10:O11

C4=C5 E: C2 and C6 on opposite sides

Positions:
F1 -2.972 2.244 0.360
C2 -1.704 2.407 0.832
F3 -1.798 2.378 2.191
C4 -0.826 1.315 0.350
C5 0.250 1.568 -0.391
C6 1.194 0.532 -0.937
C7 0.903 -0.854 -0.495
C8 0.311 -1.918 -1.090
C9 0.278 -2.965 -0.112
C10 0.853 -2.452 1.000
O11 1.241 -1.164 0.789
H12 -1.362 3.400 0.540
H13 -1.110 0.309 0.634
H14 0.483 2.598 -0.642
H15 2.214 0.802 -0.654
H16 1.159 0.562 -2.027
H17 -0.061 -1.950 -2.099
H18 -0.115 -3.959 -0.227
H19 1.059 -2.850 1.977

C=C(CO/C=C\[Si](C)(C)C)CC(C)=O

Bonds of each atom but hydrogen, with their lengths:
C1: C2 1.333, H15 1.082, H16 1.081
C2: C1 1.333, C3 1.503, C11 1.499
C3: C2 1.503, O4 1.429, H17 1.086, H18 1.093
O4: C3 1.429, C5 1.362
C5: O4 1.362, C6 1.336, H19 1.086
C6: C5 1.336, Si7 1.862, H20 1.084
Si7: C6 1.862, C8 1.869, C9 1.872, C10 1.867
C8: Si7 1.869, H21 1.091, H22 1.090, H23 1.091
C9: Si7 1.872, H24 1.092, H25 1.092, H26 1.090
C10: Si7 1.867, H27 1.092, H28 1.091, H29 1.089
C11: C2 1.499, C12 1.519, H30 1.091, H31 1.095
C12: C11 1.519, C13 1.506, O14 1.212
C13: C12 1.506, H32 1.089, H33 1.085, H34 1.091
O14: C12 1.212

Double bonds: C1=C2, C5=C6, C12=O14

C5=C6 Z: O4 and Si7 on the same side

Positions:
C1 1.355 1.917 3.219
C2 1.159 0.970 2.301
C3 0.083 -0.065 2.475
O4 -0.680 -0.244 1.280
C5 -1.439 0.830 0.927
C6 -2.023 0.901 -0.273
Si7 -1.866 -0.406 -1.590
C8 -2.738 0.219 -3.120
C9 -0.062 -0.719 -1.978
C10 -2.646 -2.001 -1.012
C11 1.980 0.886 1.050
C12 2.792 -0.391 0.913
C13 3.572 -0.532 -0.368
O14 2.816 -1.239 1.778
H15 0.733 1.977 4.102
H16 2.150 2.643 3.119
H17 0.527 -1.036 2.675
H18 -0.577 0.210 3.302
H19 -1.531 1.595 1.693
H20 -2.631 1.784 -0.435
H21 -3.795 0.402 -2.921
H22 -2.297 1.152 -3.472
H23 -2.674 -0.508 -3.931
H24 0.043 -1.443 -2.789
H25 0.443 0.201 -2.280
H26 0.442 -1.120 -1.099
H27 -2.528 -2.791 -1.757
H28 -2.176 -2.334 -0.086
H29 -3.711 -1.872 -0.822
H30 2.673 1.727 0.994
H31 1.337 0.958 0.167
H32 4.240 0.319 -0.493
H33 4.144 -1.454 -0.351
H34 2.886 -0.534 -1.216

CC(C)(C)C(=O)CC(=O)B(O)O

Bonds of each atom but hydrogen, with their lengths:
C1: C2 1.533, H13 1.090, H14 1.090, H15 1.089
C2: C1 1.533, C3 1.534, C4 1.523, C5 1.517
C3: C2 1.534, H16 1.089, H17 1.089, H18 1.089
C4: C2 1.523, H19 1.089, H20 1.089, H21 1.089
C5: C2 1.517, O6 1.217, C7 1.520
O6: C5 1.217
C7: C5 1.520, C8 1.529, H22 1.092, H23 1.085
C8: C7 1.529, O9 1.220, B10 1.624
O9: C8 1.220
B10: C8 1.624, O11 1.351, O12 1.344
O11: B10 1.351, H24 0.963
O12: B10 1.344, H25 0.969

Double bonds: C5=O6, C8=O9

Positions:
C1 0.399 -1.294 -1.322
C2 -0.213 0.111 -1.371
C3 0.711 1.056 -2.150
C4 -1.581 0.064 -2.038
C5 -0.353 0.622 0.051
O6 -1.428 0.958 0.513
C7 0.887 0.680 0.928
C8 0.836 -0.380 2.029
O9 1.681 -1.260 2.045
B10 -0.259 -0.339 3.227
O11 -0.011 -1.152 4.277
O12 -1.340 0.459 3.226
H13 0.513 -1.667 -2.340
H14 -0.250 -1.984 -0.782
H15 1.378 -1.306 -0.846
H16 0.311 2.069 -2.165
H17 1.717 1.085 -1.734
H18 0.786 0.707 -3.179
H19 -1.476 -0.315 -3.053
H20 -2.032 1.054 -2.080
H21 -2.260 -0.588 -1.491
H22 0.885 1.660 1.409
H23 1.806 0.544 0.368
H24 0.784 -1.668 4.109
H25 -1.489 0.881 2.367

CO/C=C\C1CC1

Bonds of each atom but hydrogen, with their lengths:
C1: O2 1.414, H8 1.085, H9 1.093, H10 1.091
O2: C1 1.414, C3 1.363
C3: O2 1.363, C4 1.333, H11 1.084
C4: C3 1.333, C5 1.472, H12 1.083
C5: C4 1.472, C6 1.508, C7 1.508, H13 1.079
C6: C5 1.508, C7 1.498, H14 1.081, H15 1.079
C7: C5 1.508, C6 1.498, H16 1.080, H17 1.079

Double bond: C3=C4

C3=C4 Z: O2 and C5 on the same side

Positions:
C1 -2.465 -1.810 0.901
O2 -1.561 -0.853 0.384
C3 -0.262 -1.077 0.731
C4 0.726 -0.284 0.316
C5 0.544 0.896 -0.545
C6 1.607 1.235 -1.559
C7 1.437 2.095 -0.344
H8 -3.459 -1.500 0.596
H9 -2.418 -1.843 1.992
H10 -2.257 -2.803 0.499
H11 -0.083 -1.936 1.368
H12 1.728 -0.531 0.643
H13 -0.476 1.100 -0.832
H14 2.471 0.587 -1.600
H15 1.286 1.625 -2.513
H16 2.187 2.025 0.430
H17 0.998 3.073 -0.468

O=C=C(CO)CS

Bonds of each atom but hydrogen, with their lengths:
O1: C2 1.164
C2: O1 1.164, C3 1.316
C3: C2 1.316, C4 1.503, C6 1.500
C4: C3 1.503, O5 1.420, H8 1.092, H9 1.088
O5: C4 1.420, H10 0.960
C6: C3 1.500, S7 1.823, H11 1.086, H12 1.090
S7: C6 1.823, H13 1.337

Double bonds: O1=C2, C2=C3

Positions:
O1 2.864 0.171 0.479
C2 1.716 0.085 0.307
C3 0.418 -0.005 0.112
C4 -0.527 0.695 1.048
O5 -1.345 -0.218 1.764
C6 -0.124 -0.806 -1.035
S7 -0.932 0.209 -2.316
H8 0.022 1.352 1.726
H9 -1.217 1.302 0.466
H10 -0.771 -0.772 2.298
H11 0.641 -1.426 -1.492
H12 -0.916 -1.462 -0.673
H13 0.168 0.874 -2.684

N#C/C=C/c1ccc(N)cc1

Bonds of each atom but hydrogen, with their lengths:
N1: C2 1.159
C2: N1 1.159, C3 1.426
C3: C2 1.426, C4 1.345, H12 1.080
C4: C3 1.345, C5 1.456, H13 1.084
C5: C4 1.456, C6 1.397, C11 1.402
C6: C5 1.397, C7 1.385, H14 1.081
C7: C6 1.385, C8 1.396, H15 1.082
C8: C7 1.396, N9 1.388, C10 1.401
N9: C8 1.388, H16 1.006, H17 1.006
C10: C8 1.401, C11 1.381, H18 1.081
C11: C5 1.402, C10 1.381, H19 1.081

Double bond: C3=C4
Triple bond: N1#C2
Aromatic bonds: C5:C6, C5:C11, C6:C7, C7:C8, C8:C10, C10:C11

C3=C4 E: C2 and C5 on opposite sides

Positions:
N1 -0.382 -3.105 -4.512
C2 -0.186 -2.298 -3.703
C3 0.065 -1.293 -2.723
C4 -0.362 -1.433 -1.455
C5 -0.174 -0.483 -0.368
C6 -0.692 -0.789 0.893
C7 -0.547 0.075 1.966
C8 0.130 1.286 1.808
N9 0.230 2.188 2.858
C10 0.652 1.604 0.547
C11 0.504 0.735 -0.516
H12 0.610 -0.424 -3.060
H13 -0.904 -2.337 -1.203
H14 -1.218 -1.723 1.034
H15 -0.963 -0.184 2.931
H16 0.995 2.838 2.793
H17 0.148 1.787 3.777
H18 1.172 2.542 0.409
H19 0.922 1.012 -1.474